Geometry and vibrations (calculated, isolated molecules, Å, at the energy minimum)

FC(F)(F)c1cc2ccccc2o1, C9H5F3O:

18
C9H5F3O
O 0.3254 -1.2703 -0.7275
C -0.5406 2.1358 -1.7157
F 1.9524 -3.3308 0.4076
H -0.0914 0.3742 -2.8926
C 0.1389 -0.5445 1.4110
C -0.2012 0.8050 -1.9092
H 0.1416 -0.5651 2.4858
H -0.5894 2.3306 1.6919
C -0.6784 2.6787 -0.4282
F 0.7904 -3.1842 2.2201
C 0.7570 -2.9993 0.9003
F -0.1298 -3.8546 0.3865
C 0.4034 -1.5867 0.5954
C -0.1403 0.5616 0.5320
H -0.7023 2.7692 -2.5756
C -0.4819 1.9066 0.7040
H -0.9437 3.7206 -0.3237
C -0.0100 0.0530 -0.7620

Frequencies (harmonic, cm-1): 40, 78, 134, 215, 253, 308, 337, 384, 444, 477, 549, 575, 578, 602, 623, 701, 742, 756, 766, 820, 842, 871, 896, 950, 956, 994, 1028, 1096, 1131, 1165, 1195, 1205, 1221, 1245, 1288, 1336, 1372, 1399, 1490, 1514, 1635, 1656, 1668, 3190, 3201, 3211, 3223, 3275
Zero-point energy: 76.7 kcal/mol
Entropy at 298.15 K (vibrations below 60 cm^-1 counted as 60): 408.7 J/(mol K)
Rotational constants (GHz): 2.331, 0.458, 0.410

FC(F)(F)c1ccc2cc(Cl)oc2c1, C9H4ClF3O:

18
C9H4ClF3O
C -0.8076 1.0744 -0.9214
H 0.9610 0.6466 1.9809
C -0.7505 -0.2046 -1.4500
C -0.0700 -1.1898 -0.7307
C -0.3238 2.7641 0.8596
F -1.4419 2.9055 1.5879
Cl 1.6026 -4.4392 0.6018
H -0.0618 -3.2278 -1.7399
O 1.1427 -1.9326 1.0427
H -1.3219 1.8571 -1.4587
H -1.2180 -0.4284 -2.3975
C 0.5226 -0.8477 0.4878
F -0.3737 3.6879 -0.1058
F 0.7006 3.0769 1.6605
C 0.9340 -2.9501 0.1631
C 0.4849 0.4173 1.0402
C 0.2172 -2.5872 -0.9236
C -0.1964 1.3775 0.3032

Frequencies (harmonic, cm-1): 13, 71, 131, 138, 238, 242, 275, 304, 387, 398, 444, 446, 488, 548, 587, 627, 629, 672, 676, 760, 769, 805, 835, 844, 898, 930, 958, 974, 1071, 1116, 1146, 1177, 1201, 1206, 1245, 1275, 1328, 1362, 1388, 1462, 1537, 1589, 1636, 1675, 3202, 3218, 3228, 3277
Zero-point energy: 70.7 kcal/mol
Entropy at 298.15 K (vibrations below 60 cm^-1 counted as 60): 435.1 J/(mol K)
Rotational constants (GHz): 1.857, 0.273, 0.248

Fc1cc2ccc(C3CC3)cc2o1, C11H9FO:

22
C11H9FO
C -0.0681 2.1861 2.7499
C 0.1503 1.3487 -0.9613
C 0.0584 -0.0459 -0.8197
H 1.1767 -2.5693 -1.0604
C 0.7598 -2.2521 -2.0050
H 0.1908 3.2813 -0.0225
F -0.2862 0.9469 4.8123
H 0.2452 1.7585 -1.9581
C -0.1871 1.0863 3.5145
H 0.2023 -0.3435 -2.9558
C 0.1216 2.2130 0.1247
C 0.0965 -0.8981 -2.0340
H -0.0320 3.2023 3.0949
H -1.3216 -2.4101 -1.2514
O -0.2075 -0.0819 2.8411
C -0.0911 0.2792 1.5181
H -1.1857 -2.3942 -3.0677
C -0.7301 -2.1566 -2.1189
C -0.0669 -0.5994 0.4555
H -0.1450 -1.6653 0.6182
H 1.3204 -2.5544 -2.8760
C -0.0009 1.6686 1.4016

Frequencies (harmonic, cm-1): 53, 94, 142, 177, 251, 283, 338, 381, 410, 454, 473, 541, 561, 636, 654, 685, 744, 752, 781, 798, 824, 834, 851, 875, 909, 926, 959, 962, 1005, 1051, 1068, 1075, 1133, 1142, 1152, 1177, 1207, 1215, 1240, 1270, 1316, 1360, 1381, 1424, 1468, 1476, 1518, 1534, 1629, 1680, 1687, 3144, 3147, 3171, 3179, 3197, 3201, 3230, 3244, 3284
Zero-point energy: 107.7 kcal/mol
Entropy at 298.15 K (vibrations below 60 cm^-1 counted as 60): 413.3 J/(mol K)
Rotational constants (GHz): 2.109, 0.449, 0.381

Fc1ccc2cc(-c3ccccc3)oc2c1, C14H9FO:

25
C14H9FO
H -1.9221 3.1396 0.8694
C 3.5040 0.4982 -1.5983
O -0.2438 1.0713 0.1101
C -1.8813 -0.3047 0.8576
C -3.9286 0.5192 1.7881
C -0.7939 -1.1032 0.3620
C -3.1324 -0.5569 1.4277
H 4.0970 1.3595 -1.8711
H -0.7327 -2.1766 0.3334
C -3.4711 1.8199 1.5778
C 1.9703 -1.7085 -0.8931
H 1.3780 -2.5707 -0.6198
F -4.2732 2.8366 1.9383
H 3.5985 -2.8861 -1.6262
H 1.8683 1.6778 -0.8609
C 3.9953 -0.7834 -1.8157
H -3.4788 -1.5675 1.5879
C 1.4709 -0.4210 -0.6709
C -1.4782 1.0204 0.6730
H -4.9029 0.3774 2.2305
C 0.1568 -0.2346 -0.0723
H 4.9715 -0.9239 -2.2573
C -2.2440 2.1214 1.0201
C 3.2227 -1.8863 -1.4609
C 2.2498 0.6820 -1.0295

Frequencies (harmonic, cm-1): 26, 56, 99, 149, 213, 271, 294, 295, 364, 406, 413, 441, 488, 497, 535, 613, 625, 626, 666, 693, 700, 749, 774, 778, 802, 832, 840, 856, 860, 932, 933, 955, 978, 990, 1006, 1016, 1042, 1062, 1102, 1125, 1164, 1174, 1193, 1203, 1238, 1291, 1303, 1325, 1340, 1364, 1383, 1465, 1486, 1526, 1529, 1613, 1636, 1647, 1658, 1669, 3183, 3190, 3199, 3200, 3209, 3217, 3220, 3232, 3262
Zero-point energy: 119.0 kcal/mol
Entropy at 298.15 K (vibrations below 60 cm^-1 counted as 60): 447.5 J/(mol K)
Rotational constants (GHz): 2.005, 0.242, 0.216

Fc1ccc2cc(Br)oc2c1, C8H4BrFO:

15
C8H4BrFO
C 0.0394 -0.7044 -0.4700
C -0.2404 0.3511 2.0377
H -0.3564 0.7155 3.0471
C 0.0671 0.6831 -0.3123
H 0.3154 2.2483 -1.9448
C -0.2597 -1.0256 1.8163
F -0.4240 -1.8325 2.8774
C -0.1218 -1.6046 0.5697
C -0.0758 1.2192 0.9697
C 0.3076 0.1434 -2.4495
H -0.1426 -2.6737 0.4311
O 0.1885 -1.0435 -1.7848
Br 0.5163 0.0164 -4.2823
C 0.2466 1.2206 -1.6382
H -0.0603 2.2867 1.1329

Frequencies (harmonic, cm-1): 82, 156, 187, 278, 290, 358, 364, 440, 473, 513, 610, 627, 630, 748, 772, 801, 832, 834, 862, 930, 958, 978, 1095, 1122, 1157, 1197, 1258, 1299, 1318, 1376, 1461, 1528, 1583, 1646, 1671, 3203, 3221, 3235, 3276
Zero-point energy: 62.0 kcal/mol
Entropy at 298.15 K (vibrations below 60 cm^-1 counted as 60): 387.3 J/(mol K)
Rotational constants (GHz): 3.185, 0.337, 0.304

Fc1ccc2cc(C3CC3)oc2c1, C11H9FO:

22
C11H9FO
C 0.7081 -0.0538 -0.8346
C 2.4185 0.5624 1.0654
H 3.3984 1.1821 2.8853
H -3.2544 -1.8954 -2.0183
C 2.4616 1.0232 2.3730
H 3.3349 0.3546 0.5321
C -0.6441 -0.0031 -0.7915
H -1.7425 -2.4713 -1.1724
H -1.8295 -0.9530 -3.8781
C -1.3544 -1.1931 -2.9402
H -0.8807 1.3511 3.0450
C 0.0193 1.1306 2.4932
C -2.2005 -1.7548 -1.8367
H 1.3004 -0.3474 -1.6832
H -2.4303 0.4422 -1.9090
H -0.3400 -1.5524 -3.0213
F 1.3546 1.7376 4.3166
C 1.1743 0.3788 0.4586
O -1.0920 0.4352 0.4377
C 0.0176 0.6676 1.1872
C 1.2732 1.2927 3.0494
C -1.6926 -0.3337 -1.7584

Frequencies (harmonic, cm-1): 43, 77, 143, 166, 239, 294, 321, 383, 421, 438, 455, 532, 570, 626, 650, 686, 752, 773, 791, 801, 829, 840, 842, 861, 902, 942, 954, 958, 989, 1057, 1081, 1088, 1123, 1128, 1158, 1178, 1195, 1207, 1226, 1260, 1298, 1320, 1379, 1424, 1471, 1473, 1516, 1526, 1643, 1656, 1672, 3152, 3157, 3172, 3198, 3219, 3232, 3240, 3253, 3261
Zero-point energy: 107.6 kcal/mol
Entropy at 298.15 K (vibrations below 60 cm^-1 counted as 60): 415.6 J/(mol K)
Rotational constants (GHz): 2.729, 0.409, 0.366